Relaxed molecules: calculated positions (Å); atoms in the order of the SMILES, hydrogens last

CC(=O)O/C=C\C=C\C(C)(C)C:

{"atoms": ["C", "C", "O", "O", "C", "C", "C", "C", "C", "C", "C", "C", "H", "H", "H", "H", "H", "H", "H", "H", "H", "H", "H", "H", "H", "H", "H", "H"],
 "positions": [[-0.362, -4.784, -0.703], [-1.529, -3.988, -0.205], [-2.616, -4.418, 0.063], [-1.186, -2.675, -0.094], [-2.164, -1.806, 0.352], [-1.885, -0.507, 0.486], [-0.601, 0.107, 0.202], [-0.381, 1.42, 0.359], [0.899, 2.166, 0.095], [0.619, 3.242, -0.96], [2.014, 1.251, -0.399], [1.337, 2.847, 1.395], [0.473, -4.675, -0.015], [-0.046, -4.4, -1.67], [-0.647, -5.825, -0.787], [-3.118, -2.259, 0.564], [-2.688, 0.126, 0.838], [0.188, -0.543, -0.15], [-1.204, 2.039, 0.714], [1.509, 3.849, -1.128], [-0.186, 3.903, -0.637], [0.325, 2.788, -1.906], [1.74, 0.763, -1.334], [2.248, 0.481, 0.336], [2.918, 1.835, -0.575], [2.228, 3.454, 1.223], [1.565, 2.107, 2.161], [0.551, 3.5, 1.776]]}

Bonds of each atom but hydrogen, with their lengths:
C1: C2 1.498, H13 1.087, H14 1.087, H15 1.083
C2: C1 1.498, O3 1.199, O4 1.362
O3: C2 1.199
O4: C2 1.362, C5 1.382
C5: O4 1.382, C6 1.335, H16 1.077
C6: C5 1.335, C7 1.451, H17 1.081
C7: C6 1.451, C8 1.341, H18 1.081
C8: C7 1.341, C9 1.505, H19 1.089
C9: C8 1.505, C10 1.533, C11 1.525, C12 1.532
C10: C9 1.533, H20 1.090, H21 1.091, H22 1.090
C11: C9 1.525, H23 1.090, H24 1.090, H25 1.091
C12: C9 1.532, H26 1.092, H27 1.089, H28 1.091

Double bonds: C2=O3, C5=C6, C7=C8

C[S@](=O)[C@H](Cl)CCCl:

{"atoms": ["C", "S", "O", "C", "Cl", "C", "C", "Cl", "H", "H", "H", "H", "H", "H", "H", "H"],
 "positions": [[-1.199, 0.717, -2.348], [-0.306, -0.654, -1.61], [-1.326, -1.644, -1.194], [0.167, 0.216, -0.07], [1.399, 1.434, -0.476], [0.683, -0.802, 0.923], [1.061, -0.204, 2.261], [-0.34, 0.579, 3.048], [-1.596, 0.346, -3.29], [-0.523, 1.549, -2.524], [-2.014, 0.991, -1.682], [-0.71, 0.737, 0.311], [-0.096, -1.553, 1.049], [1.566, -1.295, 0.506], [1.407, -0.976, 2.941], [1.827, 0.559, 2.158]]}

Bonds of each atom but hydrogen, with their lengths:
C1: S2 1.795, H9 1.087, H10 1.086, H11 1.088
S2: C1 1.795, O3 1.481, C4 1.831
O3: S2 1.481
C4: S2 1.831, Cl5 1.779, C6 1.513, H12 1.089
Cl5: C4 1.779
C6: C4 1.513, C7 1.514, H13 1.089, H14 1.094
C7: C6 1.514, Cl8 1.788, H15 1.085, H16 1.086
Cl8: C7 1.788

Double bond: S2=O3